**Bond lengths and angles of CCO[C@]1(NC(=O)[C@@H](F)Cl)OCC[C@H]1OC(F)(F)F (calculated, gas phase, atoms numbered as in the SMILES, hydrogens last)**

| bond | length (Å) |
| --- | --- |
| C1-C2 | 1.508 |
| C2-O3 | 1.430 |
| O3-C4 | 1.386 |
| C4-N5 | 1.437 |
| N5-C6 | 1.351 |
| C6=O7 | 1.211 |
| C6-C8 | 1.526 |
| C8-F9 | 1.365 |
| C8-Cl10 | 1.766 |
| C4-O11 | 1.399 |
| O11-C12 | 1.440 |
| C12-C13 | 1.531 |
| C13-C14 | 1.518 |
| C14-O15 | 1.437 |
| O15-C16 | 1.339 |
| C16-F17 | 1.332 |
| C16-F18 | 1.322 |
| C16-F19 | 1.341 |
| C14-C4 | 1.533 |
| C1-H20 | 1.088 |
| C1-H21 | 1.089 |
| C1-H22 | 1.088 |
| C2-H23 | 1.091 |
| C2-H24 | 1.091 |
| N5-H25 | 1.006 |
| C8-H26 | 1.085 |
| C12-H27 | 1.088 |
| C12-H28 | 1.088 |
| C13-H29 | 1.085 |
| C13-H30 | 1.087 |
| C14-H31 | 1.085 |

| angle | value (degrees) |
| --- | --- |
| C1-C2-O3 | 107.1 |
| C2-O3-C4 | 115.3 |
| O3-C4-N5 | 112.8 |
| O3-C4-O11 | 113.1 |
| O3-C4-C14 | 104.7 |
| N5-C4-O11 | 104.7 |
| N5-C4-C14 | 116.3 |
| O11-C4-C14 | 105.2 |
| C4-N5-C6 | 122.1 |
| N5-C6-O7 | 125.9 |
| N5-C6-C8 | 114.2 |
| O7-C6-C8 | 119.9 |
| C6-C8-F9 | 111.4 |
| C6-C8-Cl10 | 108.8 |